Acidities (computed, gas phase, 298.15 K, ±0.5 kcal/mol):

CC(=O)CNS(=O)(=O)c1cccc(C)c1

ion formed: atom; deprotonation enthalpy (kcal/mol)
CC(=O)C[N-]S(=O)(=O)c1cccc(C)c1: N; 338.0
CC(=O)[CH-]NS(=O)(=O)c1cccc(C)c1: C; 343.6
[CH2-]C(=O)CNS(=O)(=O)c1cccc(C)c1: C; 347.6

CC(c1cnncn1)C(C#N)NO

CC(c1cnncn1)C(C#N)N[O-]: O; 348.8
CC(c1cnncn1)C(C#N)[N-]O: N; 356.5

CC(=O)Nc1cccc(Br)c1

CC(=O)[N-]c1cccc(Br)c1: N; 342.7
[CH2-]C(=O)Nc1cccc(Br)c1: C; 362.4

C#Cc1ccc(C(C)C)nc1

[C-]#Cc1ccc(C(C)C)nc1: C; 367.6

CC(=O)Nc1ccc2nc(C(N)=O)[nH]c2c1

CC(=O)Nc1ccc2nc(C(N)=O)[n-]c2c1: N; 333.4
CC(=O)[N-]c1ccc2nc(C(N)=O)[nH]c2c1: N; 342.8
CC(=O)Nc1ccc2nc(C([NH-])=O)[nH]c2c1: N; 351.7
[CH2-]C(=O)Nc1ccc2nc(C(N)=O)[nH]c2c1: C; 362.9

OB(O)C1COOC1

[O-]B(O)C1COOC1: O; 346.8

C=C(C)CPCC(C)=O

C=C(C)CP[CH-]C(C)=O: C; 353.1
C=C(C)CPCC([CH2-])=O: C; 361.6

O=CCCC(F)F

O=C[CH-]CC(F)F: C; 354.4

NCc1nsc(F)n1

[NH-]Cc1nsc(F)n1: N; 385.1

O=C(O)C(NC1CCC1)C1CO1

O=C([O-])C(NC1CCC1)C1CO1: O; 338.3
O=C(O)[C-](NC1CCC1)C1CO1: C; 358.1